## Computed reaction energies (gas phase, 298.15 K, ±2 kJ/mol)

reaction	ΔH (kJ/mol)
S=C(Cl)CC1CCC1 + hydrogen, [H][H] = CCCCCC(=S)Cl	-144
S=C(Cl)CC1CCC1 + chlorine, ClCl = S=C(Cl)CC1CC(Cl)C1 + hydrogen chloride, Cl	-133
S=CCCCl + chlorine, ClCl = S=CC(Cl)CCl + hydrogen chloride, Cl	-117
S=CCCCl = C=CC=S + hydrogen chloride, Cl	40
S=CCS + methane, C = CC=S + methanethiol, CS	13
S=CCS + chlorine, ClCl = S=CC(S)Cl + hydrogen chloride, Cl	-108
C#CC(C)=[N+]=[N-] + methane, C = propyne, C#CC + CC=[N+]=[N-]	22
C#CC(C)=[N+]=[N-] + water, O = C#CC(C)O + nitrogen, N#N	-232